## Vibrations (calculated, gas phase, harmonic)

### N#Cc1ccc(CC[C@H](Br)C#N)cc1, C11H9BrN2

Frequencies (harmonic, cm-1): 30, 32, 42, 96, 110, 150, 178, 191, 234, 247, 356, 364, 408, 416, 446, 508, 546, 548, 573, 655, 686, 702, 742, 816, 831, 859, 871, 927, 969, 979, 994, 1040, 1052, 1098, 1130, 1172, 1196, 1200, 1220, 1237, 1255, 1316, 1340, 1353, 1371, 1385, 1446, 1489, 1498, 1548, 1612, 1660, 2282, 2290, 3053, 3062, 3100, 3112, 3124, 3176, 3185, 3210, 3212
Zero-point energy: 108.6 kcal/mol
Entropy at 298.15 K (vibrations below 60 cm^-1 counted as 60): 489.0 J/(mol K)
Rotational constants (GHz): 0.967, 0.223, 0.214

### N#Cc1ccc(CC[C@H](Br)c2ccco2)cc1, C14H12BrNO

Frequencies (harmonic, cm-1): 23, 28, 40, 53, 81, 100, 116, 147, 168, 229, 281, 293, 355, 380, 407, 409, 428, 512, 548, 571, 584, 608, 656, 686, 697, 745, 754, 755, 817, 826, 838, 857, 883, 886, 900, 948, 972, 978, 992, 1017, 1033, 1041, 1096, 1110, 1125, 1158, 1186, 1199, 1209, 1216, 1221, 1238, 1276, 1292, 1316, 1327, 1346, 1372, 1398, 1428, 1444, 1477, 1496, 1542, 1548, 1611, 1637, 1660, 2280, 3028, 3055, 3099, 3109, 3123, 3176, 3186, 3207, 3209, 3258, 3269, 3294
Zero-point energy: 141.3 kcal/mol
Entropy at 298.15 K (vibrations below 60 cm^-1 counted as 60): 532.0 J/(mol K)
Rotational constants (GHz): 0.604, 0.189, 0.170

### N#Cc1ccc(CC[C@H]([SiH3])Br)cc1, C10H12BrNSi

Frequencies (harmonic, cm-1): 25, 38, 43, 98, 111, 142, 165, 170, 190, 253, 309, 356, 385, 408, 417, 490, 514, 548, 572, 628, 656, 665, 692, 745, 790, 817, 839, 858, 892, 937, 956, 957, 962, 978, 992, 1010, 1041, 1096, 1122, 1144, 1180, 1200, 1205, 1220, 1238, 1310, 1319, 1343, 1369, 1389, 1445, 1472, 1496, 1548, 1612, 1661, 2240, 2268, 2280, 2282, 3016, 3053, 3073, 3089, 3106, 3176, 3186, 3209, 3210
Zero-point energy: 118.9 kcal/mol
Entropy at 298.15 K (vibrations below 60 cm^-1 counted as 60): 498.1 J/(mol K)
Rotational constants (GHz): 0.962, 0.235, 0.226

### NC(=O)[C@H](Br)CC[SiH3], C4H10BrNOSi

Frequencies (harmonic, cm-1): 30, 56, 88, 105, 152, 184, 222, 287, 330, 342, 370, 521, 545, 590, 627, 662, 744, 764, 775, 913, 947, 952, 965, 969, 1038, 1069, 1106, 1138, 1205, 1241, 1293, 1334, 1382, 1395, 1461, 1486, 1618, 1760, 2246, 2248, 2256, 3027, 3036, 3072, 3091, 3129, 3598, 3734
Zero-point energy: 85.9 kcal/mol
Entropy at 298.15 K (vibrations below 60 cm^-1 counted as 60): 438.4 J/(mol K)
Rotational constants (GHz): 1.376, 0.650, 0.472

### NC(=O)[C@H](Br)CCc1ccco1, C8H10BrNO2

Frequencies (harmonic, cm-1): 26, 27, 39, 57, 141, 188, 195, 267, 309, 316, 356, 362, 454, 544, 610, 612, 637, 650, 707, 737, 749, 815, 848, 878, 900, 926, 937, 968, 1020, 1035, 1094, 1105, 1111, 1152, 1184, 1217, 1246, 1252, 1284, 1321, 1366, 1388, 1395, 1427, 1480, 1483, 1552, 1617, 1645, 1757, 3049, 3059, 3100, 3116, 3124, 3256, 3268, 3293, 3600, 3738
Zero-point energy: 108.6 kcal/mol
Entropy at 298.15 K (vibrations below 60 cm^-1 counted as 60): 465.9 J/(mol K)
Rotational constants (GHz): 1.041, 0.437, 0.355

### NC(=O)[C@H](Br)CCc1cccs1, C8H10BrNOS

Frequencies (harmonic, cm-1): 22, 27, 32, 53, 131, 185, 198, 259, 300, 309, 346, 356, 417, 510, 538, 569, 605, 616, 657, 673, 710, 735, 761, 831, 860, 868, 914, 926, 951, 1026, 1061, 1096, 1098, 1109, 1136, 1203, 1224, 1252, 1282, 1317, 1356, 1390, 1395, 1400, 1479, 1485, 1490, 1581, 1616, 1757, 3044, 3051, 3092, 3103, 3121, 3205, 3224, 3256, 3600, 3738
Zero-point energy: 106.6 kcal/mol
Entropy at 298.15 K (vibrations below 60 cm^-1 counted as 60): 474.1 J/(mol K)
Rotational constants (GHz): 0.951, 0.376, 0.310